# Enthalpies of homolysis of CSCC(CN)c1ccc(Cl)cc1, calculated (gas phase, 298.15 K, ±2 kJ/mol)

{"bond": "C-C", "radicals_formed": "CSC[CH]c1ccc(Cl)cc1 + [CH2]N", "enthalpy_of_homolysis_kj_per_mol": 289.0}
{"bond": "C-C", "radicals_formed": "[CH2]SC + NC[CH]c1ccc(Cl)cc1", "enthalpy_of_homolysis_kj_per_mol": 296.3}
{"bond": "C-S", "radicals_formed": "C[S] + [CH2]C(CN)c1ccc(Cl)cc1", "enthalpy_of_homolysis_kj_per_mol": 304.7}
{"bond": "C-S", "radicals_formed": "[CH3] + NCC(C[S])c1ccc(Cl)cc1", "enthalpy_of_homolysis_kj_per_mol": 306.2}
{"bond": "C-N", "radicals_formed": "[CH2]C(CSC)c1ccc(Cl)cc1 + [NH2]", "enthalpy_of_homolysis_kj_per_mol": 359.8}
{"bond": "C-H", "radicals_formed": "CSC[C](CN)c1ccc(Cl)cc1 + [H]", "enthalpy_of_homolysis_kj_per_mol": 362.2}
{"bond": "C-H", "radicals_formed": "CSCC([CH]N)c1ccc(Cl)cc1 + [H]", "enthalpy_of_homolysis_kj_per_mol": 385.6}
{"bond": "C-H", "radicals_formed": "CS[CH]C(CN)c1ccc(Cl)cc1 + [H]", "enthalpy_of_homolysis_kj_per_mol": 388.7}
{"bond": "C-H", "radicals_formed": "[CH2]SCC(CN)c1ccc(Cl)cc1 + [H]", "enthalpy_of_homolysis_kj_per_mol": 391.4}
{"bond": "C-Cl", "radicals_formed": "CSCC(CN)c1cc[c]cc1 + [Cl]", "enthalpy_of_homolysis_kj_per_mol": 406.2}
{"bond": "N-H", "radicals_formed": "CSCC(C[NH])c1ccc(Cl)cc1 + [H]", "enthalpy_of_homolysis_kj_per_mol": 417.7}
{"bond": "C-C", "radicals_formed": "CSC[CH]CN + Clc1cc[c]cc1", "enthalpy_of_homolysis_kj_per_mol": 426.0}
{"bond": "C-H", "radicals_formed": "CSCC(CN)c1[c]cc(Cl)cc1 + [H]", "enthalpy_of_homolysis_kj_per_mol": 469.1}
{"bond": "C-H", "radicals_formed": "CSCC(CN)c1c[c]c(Cl)cc1 + [H]", "enthalpy_of_homolysis_kj_per_mol": 478.3}